**Enthalpies of isomers of C8H8N6 (calculated, isolated molecules, 298.15 K, ±0.03 eV)**

isomer: ΔH relative to the lowest isomer listed (eV)
N#CNc1cncc2n[nH]c(CN)c12: 0.000
c1nnnc2nc3c(nc12)CCNC3: 0.993